## Geometry and vibrations of CC(=O)c1cc(F)on1, C5H4FNO2 (calculated, isolated molecules, Å, at the energy minimum)

Vibrational wavenumbers, cm⁻¹: 54, 109, 144, 163, 337, 340, 426, 526, 555, 608, 674, 704, 721, 808, 954, 960, 997, 1024, 1050, 1105, 1237, 1337, 1399, 1468, 1478, 1494, 1520, 1678, 1764, 3057, 3129, 3174, 3311
Zero-point energy: 54.8 kcal/mol
Entropy at 298.15 K (vibrations below 60 cm^-1 counted as 60): 372.3 J/(mol K)
Rotational constants (GHz): 4.571, 1.024, 0.841

13
CC(=O)c1cc(F)on1
N 0.373 -1.199 -0.438
H 0.764 -0.757 2.290
H 2.089 -0.002 1.433
F -1.533 -1.011 -3.250
C -0.165 -0.014 -0.259
C 0.171 0.790 0.950
C -0.965 -0.722 -2.114
H 1.280 0.890 2.753
C 1.140 0.199 1.929
O -0.348 1.876 1.089
O -0.147 -1.662 -1.646
H -1.615 1.257 -1.426
C -1.044 0.357 -1.310